Conformers (calculated, gas phase, atoms numbered as in the SMILES, hydrogens last, from a machine-learned potential, ±0.1 kcal/mol)

CC(=O)Oc1cc2ccc(CO)cc2o1

| conformer | shape | relative energy (kcal/mol) |
| --- | --- | --- |
| 1 | C1-C2-O4-C5 -180°; C2-O4-C5-C6 1°; C9-C10-C11-O12 55°; C10-C11-O12-H24 52° | 0.00 |
| 2 | C1-C2-O4-C5 178°; C2-O4-C5-C6 105°; C9-C10-C11-O12 -54°; C10-C11-O12-H24 -53° | 0.61 |
| 3 | C1-C2-O4-C5 179°; C2-O4-C5-C6 0°; C9-C10-C11-O12 174°; C10-C11-O12-H24 176° | 0.85 |
| 4 | C1-C2-O4-C5 180°; C2-O4-C5-C6 0°; C9-C10-C11-O12 35°; C10-C11-O12-H24 -172° | 1.32 |

CC(C)(C)C(=O)CCF

| conformer | shape | relative energy (kcal/mol) |
| --- | --- | --- |
| 1 | C1-C2-C5-O6 -117°; C2-C5-C7-C8 -132°; C5-C7-C8-F9 69° | 0.00 |
| 2 | C1-C2-C5-O6 17°; C2-C5-C7-C8 -170°; C5-C7-C8-F9 179° | 0.11 |
| 3 | C1-C2-C5-O6 63°; C2-C5-C7-C8 103°; C5-C7-C8-F9 -66° | 1.72 |
| 4 | C1-C2-C5-O6 150°; C2-C5-C7-C8 -65°; C5-C7-C8-F9 -55° | 3.07 |
| 5 | C1-C2-C5-O6 14°; C2-C5-C7-C8 95°; C5-C7-C8-F9 60° | 3.33 |

CC(=O)N/C=C(/O)Cc1ccc(Cl)cc1

| conformer | shape | relative energy (kcal/mol) |
| --- | --- | --- |
| 1 | C1-C2-N4-C5 178°; C2-N4-C5-C6 -178°; C5-C6-O7-H21 5°; C5-C6-C8-C9 26°; C6-C8-C9-C10 -114° | 0.00 |
| 2 | C1-C2-N4-C5 177°; C2-N4-C5-C6 173°; C5-C6-O7-H21 3°; C5-C6-C8-C9 56°; C6-C8-C9-C10 48° | 0.22 |
| 3 | C1-C2-N4-C5 -175°; C2-N4-C5-C6 -169°; C5-C6-O7-H21 -3°; C5-C6-C8-C9 -58°; C6-C8-C9-C10 -50° | 0.22 |
| 4 | C1-C2-N4-C5 -175°; C2-N4-C5-C6 -168°; C5-C6-O7-H21 -2°; C5-C6-C8-C9 -64°; C6-C8-C9-C10 -49° | 0.26 |